# Calculated electron affinities of radicals (gas phase, 298.15 K, machine-learned potential, ±0.5 kcal/mol)

radical                   anion                      electron affinity (kcal/mol)
[NH]C(=O)c1ccc2c(c1)CCO2  [NH-]C(=O)c1ccc2c(c1)CCO2  68.2